**Conformers, calculated (isolated molecules, atoms numbered as in the SMILES, hydrogens last, machine-learned potential, ±0.004 eV)**

C1CC[C@]23CCO[C@@H]2CCC[C@@H]3C1:

conformer	shape	relative energy (eV)
1	C5 on C4 axial; C8 on C4 equatorial; C11 on C12 axial; C3 on C4 axial; C5 on C4 equatorial; O7 on C8 equatorial; C13 on C12 equatorial	0.000
2	differs in other angles	0.271
3	differs in other angles	0.346

C1CC[C@]23CCO[C@H]2CS[C@@H]3C1:

conformer	shape	relative energy (eV)
1	C5 on C4 axial; C8 on C4 equatorial; S10 on C11 axial	0.000
2	C5 on C4 equatorial; C8 on C4 axial; S10 on C11 equatorial	0.074
3	differs in other angles	0.116
4	differs in other angles	0.159
5	differs in other angles	0.189

C1CC[C@]23CCO[C@@H]2CS[C@H]3C1:

conformer	shape	relative energy (eV)
1	C5 on C4 axial; C8 on C4 equatorial; S10 on C11 equatorial	0.000
2	differs in other angles	0.048